## Geometry and vibrations (calculated, isolated molecules, Å, at the energy minimum)

### FC(F)[C@H](Oc1ccon1)c1ccccc1, C11H9F2NO2

Frequencies (harmonic, cm-1): 33, 45, 57, 71, 87, 112, 202, 214, 249, 305, 327, 374, 408, 462, 541, 560, 588, 604, 629, 701, 708, 717, 753, 778, 796, 859, 859, 890, 912, 938, 951, 989, 997, 1008, 1020, 1033, 1046, 1055, 1087, 1110, 1127, 1166, 1174, 1176, 1202, 1235, 1322, 1326, 1348, 1352, 1376, 1412, 1426, 1476, 1489, 1524, 1537, 1627, 1638, 1658, 3084, 3129, 3179, 3186, 3197, 3208, 3215, 3273, 3302
Zero-point energy: 487 kJ/mol
Entropy at 298.15 K (vibrations below 60 cm^-1 counted as 60): 487.3 J/(mol K)
Rotational constants (GHz): 1.031, 0.310, 0.282

25
FC(F)[C@H](Oc1ccon1)c1ccccc1
H -0.9785 -2.4585 -3.6208
H 0.0317 0.6751 5.6025
H 1.8682 0.3578 3.5573
F -0.0152 2.4304 -0.7118
C 1.8113 -0.8247 -2.6080
C 1.3082 -0.2038 -1.4718
C 0.8009 0.4601 3.5225
C -1.0407 1.7149 -0.1921
F -2.0297 1.6786 -1.1182
O -1.3360 0.7040 4.0747
H 2.8441 -0.6736 -2.8881
H 1.9431 0.4271 -0.8678
C -0.0793 0.6140 4.5346
O 0.4026 0.3222 1.1264
H 1.3846 -2.1151 -4.2702
H -1.8724 -1.3640 -1.5949
C 0.9901 -1.6342 -3.3865
C -0.0441 0.4601 2.3793
H -1.4079 2.2286 0.6932
C -0.5987 0.2849 0.1004
C -0.0217 -0.3985 -1.1040
C -0.8403 -1.2122 -1.8816
C -0.3372 -1.8271 -3.0228
N -1.3089 0.6067 2.6824
H -1.4743 -0.2529 0.4652

### FC(F)[C@H](Oc1cnc2ncncc2n1)c1nnn[nH]1, C9H6F2N8O

Frequencies (harmonic, cm-1): 30, 40, 58, 77, 87, 105, 114, 179, 197, 207, 273, 305, 349, 366, 418, 430, 485, 503, 529, 547, 574, 582, 611, 634, 652, 700, 742, 743, 773, 816, 840, 859, 936, 940, 957, 1003, 1007, 1012, 1055, 1071, 1080, 1112, 1123, 1126, 1147, 1169, 1195, 1230, 1241, 1284, 1309, 1328, 1348, 1362, 1372, 1392, 1406, 1437, 1443, 1488, 1488, 1505, 1583, 1600, 1627, 1638, 3094, 3142, 3164, 3186, 3205, 3644
Zero-point energy: 456 kJ/mol
Entropy at 298.15 K (vibrations below 60 cm^-1 counted as 60): 525.8 J/(mol K)
Rotational constants (GHz): 0.615, 0.210, 0.177

26
FC(F)[C@H](Oc1cnc2ncncc2n1)c1nnn[nH]1
C 0.9327 -0.0969 2.2176
N -0.5547 -0.2347 0.3278
H -3.0369 -3.7850 3.0370
C -2.5007 -3.0299 2.4796
N 1.1682 -0.7984 -3.4594
H 2.4389 3.1150 -1.1789
C 0.7375 1.7513 -0.9266
H -2.7444 -1.5483 -0.4081
H 1.8105 0.3866 2.6268
C 1.1385 0.8657 -2.0561
F 1.0126 3.8784 -0.0088
C -1.2126 -1.1816 1.0720
C -2.3636 -1.8171 0.5708
N -1.4420 -2.5058 3.0578
N 0.3244 -0.9990 2.9240
H -0.3457 1.8648 -0.8840
C -0.7850 -1.5674 2.3495
N 2.1793 1.0341 -2.8380
N 0.5067 -0.2545 -2.4293
F 0.8132 3.7050 -2.1752
C 1.3566 3.1315 -1.0806
H -0.2908 -0.6955 -2.0022
N 2.1664 -0.0167 -3.7000
O 1.2180 1.2423 0.3184
C 0.4803 0.2890 0.9075
N -3.0077 -2.7328 1.2581